Relaxed molecules: computed positions (Å); atoms in no particular order

atom x y z
H1 2.15 1.42 0.75
H2 0.06 -0.12 2.36
H3 1.46 0.75 2.98
C4 -0.07 -2.05 -0.62
P5 -0.96 -0.47 -0.30
H6 1.03 0.54 -1.29
H7 1.95 -0.32 0.81
H8 -1.32 1.85 1.70
H9 -2.41 -0.90 -2.20
C10 -1.63 -0.17 -1.98
H11 0.60 -1.97 -1.49
H12 0.04 1.71 -0.43
C13 1.41 0.63 0.83
H14 -0.86 -0.24 -2.75
H15 -0.79 -2.84 -0.80
H16 -2.08 0.82 -2.02
S17 -0.26 2.25 2.42
H18 0.52 -2.33 0.25
C19 0.46 0.70 -0.37
C20 0.71 0.73 2.18

Bonds of each atom but hydrogen, with their lengths:
C4: P5 1.84, H11 1.10, H15 1.08, H18 1.09
P5: C4 1.84, C10 1.83, C19 1.84
C10: P5 1.83, H9 1.09, H14 1.09, H16 1.09
C13: H1 1.09, H7 1.09, C19 1.53, C20 1.52
S17: H8 1.34, C20 1.82
C19: P5 1.84, H6 1.09, H12 1.10, C13 1.53
C20: H2 1.09, H3 1.10, C13 1.52, S17 1.82

SMILES: CP(C)CCCS

Atoms in the order of the SMILES: C10, P5, C4, C19, C13, C20, S17


atom x y z
H1 -0.27 -0.52 1.42
H2 -3.85 0.10 0.12
H3 -3.15 0.59 1.76
C4 -1.68 0.43 0.14
O5 -0.73 1.31 2.16
H6 0.94 2.05 0.45
C7 -0.47 0.48 1.05
H8 2.39 0.79 -0.97
H9 2.31 -2.88 -1.63
H10 -1.53 -0.06 -0.81
H11 3.44 -1.71 -0.89
O12 0.37 -1.77 -0.48
C13 1.38 -1.15 -0.79
O14 -2.41 1.66 0.08
H15 2.71 -1.35 -2.45
C16 -3.03 0.51 0.69
C17 2.53 -1.83 -1.48
C18 0.73 0.99 0.29
H19 -1.24 2.06 1.83
C20 1.54 0.29 -0.51

Bonds of each atom but hydrogen, with their lengths:
C4: C7 1.51, H10 1.08, O14 1.43, C16 1.46
O5: C7 1.41, H19 0.97
C7: H1 1.08, C4 1.51, O5 1.41, C18 1.51
O12: C13 1.22
C13: O12 1.22, C17 1.50, C20 1.48
O14: C4 1.43, C16 1.44
C16: H2 1.08, H3 1.08, C4 1.46, O14 1.44
C17: H9 1.08, H11 1.09, C13 1.50, H15 1.10
C18: H6 1.09, C7 1.51, C20 1.34
C20: H8 1.09, C13 1.48, C18 1.34

Double bonds: O12=C13, C18=C20

SMILES: CC(=O)/C=C\[C@@H](O)[C@H]1CO1

Atoms in the order of the SMILES: C17, C13, O12, C20, C18, C7, O5, C4, C16, O14